Calculated conformers (gas phase, atoms numbered as in the SMILES, hydrogens last, ±0.4 kJ/mol)

**COC(=O)COC(=O)OCc1ccc(F)cc1**

{"conformer": "1", "shape": "C1-O2-C3-O4 -1°; O2-C3-C5-O6 -176°; C3-C5-O6-C7 72°; C5-O6-C7-O8 6°; O6-C7-O9-C10 -177°", "energy_above_the_lowest_kj_per_mol": 0.00}
{"conformer": "2", "shape": "C1-O2-C3-O4 1°; O2-C3-C5-O6 179°; C3-C5-O6-C7 -73°; C5-O6-C7-O8 -8°; O6-C7-O9-C10 -175°", "energy_above_the_lowest_kj_per_mol": 0.99}
{"conformer": "3", "shape": "C1-O2-C3-O4 3°; O2-C3-C5-O6 10°; C3-C5-O6-C7 71°; C5-O6-C7-O8 3°; O6-C7-O9-C10 -176°", "energy_above_the_lowest_kj_per_mol": 2.56}
{"conformer": "4", "shape": "C1-O2-C3-O4 -1°; O2-C3-C5-O6 -176°; C3-C5-O6-C7 72°; C5-O6-C7-O8 6°; O6-C7-O9-C10 179°", "energy_above_the_lowest_kj_per_mol": 3.73}
{"conformer": "5", "shape": "C1-O2-C3-O4 -3°; O2-C3-C5-O6 -14°; C3-C5-O6-C7 -69°; C5-O6-C7-O8 -2°; O6-C7-O9-C10 -179°", "energy_above_the_lowest_kj_per_mol": 6.88}

**COC(=O)COC(=O)OCc1ccccc1**

{"conformer": "1", "shape": "C1-O2-C3-O4 5°; O2-C3-C5-O6 11°; C3-C5-O6-C7 65°; C5-O6-C7-O8 9°; O6-C7-O9-C10 170°", "energy_above_the_lowest_kj_per_mol": 0.00}
{"conformer": "2", "shape": "C1-O2-C3-O4 3°; O2-C3-C5-O6 10°; C3-C5-O6-C7 71°; C5-O6-C7-O8 3°; O6-C7-O9-C10 -176°", "energy_above_the_lowest_kj_per_mol": 3.23}
{"conformer": "3", "shape": "C1-O2-C3-O4 0°; O2-C3-C5-O6 177°; C3-C5-O6-C7 -72°; C5-O6-C7-O8 -6°; O6-C7-O9-C10 -179°", "energy_above_the_lowest_kj_per_mol": 3.96}
{"conformer": "4", "shape": "C1-O2-C3-O4 4°; O2-C3-C5-O6 14°; C3-C5-O6-C7 69°; C5-O6-C7-O8 2°; O6-C7-O9-C10 180°", "energy_above_the_lowest_kj_per_mol": 6.88}
{"conformer": "5", "shape": "C1-O2-C3-O4 3°; O2-C3-C5-O6 13°; C3-C5-O6-C7 69°; C5-O6-C7-O8 3°; O6-C7-O9-C10 -178°", "energy_above_the_lowest_kj_per_mol": 7.23}

**COC(=O)OCB(O)O**

{"conformer": "1", "shape": "C1-O2-C3-O4 0°; O2-C3-O5-C6 -180°; C3-O5-C6-B7 -177°; O5-C6-B7-O8 -178°; C6-B7-O8-H15 -180°", "energy_above_the_lowest_kj_per_mol": 0.00}
{"conformer": "2", "shape": "C1-O2-C3-O4 0°; O2-C3-O5-C6 180°; C3-O5-C6-B7 53°; O5-C6-B7-O8 -151°; C6-B7-O8-H15 -176°", "energy_above_the_lowest_kj_per_mol": 18.78}
{"conformer": "3", "shape": "C1-O2-C3-O4 179°; O2-C3-O5-C6 -180°; C3-O5-C6-B7 180°; O5-C6-B7-O8 -178°; C6-B7-O8-H15 -179°", "energy_above_the_lowest_kj_per_mol": 36.93}

**COC(=O)OCC(C)(C)C**

{"conformer": "1", "shape": "C1-O2-C3-O4 0°; O2-C3-O5-C6 -180°; C3-O5-C6-C7 180°; O5-C6-C7-C8 -61°", "energy_above_the_lowest_kj_per_mol": 0.00}
{"conformer": "2", "shape": "C1-O2-C3-O4 0°; O2-C3-O5-C6 179°; C3-O5-C6-C7 -106°; O5-C6-C7-C8 -59°", "energy_above_the_lowest_kj_per_mol": 1.27}
{"conformer": "3", "shape": "C1-O2-C3-O4 0°; O2-C3-O5-C6 0°; C3-O5-C6-C7 180°; O5-C6-C7-C8 180°", "energy_above_the_lowest_kj_per_mol": 12.31}
{"conformer": "4", "shape": "C1-O2-C3-O4 -180°; O2-C3-O5-C6 180°; C3-O5-C6-C7 179°; O5-C6-C7-C8 -61°", "energy_above_the_lowest_kj_per_mol": 13.38}

**COC(=O)OCC(C)C**

{"conformer": "1", "shape": "C1-O2-C3-O4 1°; O2-C3-O5-C6 -179°; C3-O5-C6-C7 84°; O5-C6-C7-C8 59°", "energy_above_the_lowest_kj_per_mol": 0.00}
{"conformer": "2", "shape": "C1-O2-C3-O4 0°; O2-C3-O5-C6 180°; C3-O5-C6-C7 -178°; O5-C6-C7-C8 62°", "energy_above_the_lowest_kj_per_mol": 0.27}
{"conformer": "3", "shape": "C1-O2-C3-O4 0°; O2-C3-O5-C6 -180°; C3-O5-C6-C7 179°; O5-C6-C7-C8 -62°", "energy_above_the_lowest_kj_per_mol": 1.44}
{"conformer": "4", "shape": "C1-O2-C3-O4 1°; O2-C3-O5-C6 -178°; C3-O5-C6-C7 106°; O5-C6-C7-C8 174°", "energy_above_the_lowest_kj_per_mol": 2.07}
{"conformer": "5", "shape": "C1-O2-C3-O4 0°; O2-C3-O5-C6 179°; C3-O5-C6-C7 -106°; O5-C6-C7-C8 -59°", "energy_above_the_lowest_kj_per_mol": 3.00}

**COC(=O)OCC(F)F**

{"conformer": "1", "shape": "C1-O2-C3-O4 0°; O2-C3-O5-C6 -178°; C3-O5-C6-C7 -80°; O5-C6-C7-F8 -180°", "energy_above_the_lowest_kj_per_mol": 0.00}
{"conformer": "2", "shape": "C1-O2-C3-O4 1°; O2-C3-O5-C6 -180°; C3-O5-C6-C7 -177°; O5-C6-C7-F8 -173°", "energy_above_the_lowest_kj_per_mol": 1.99}
{"conformer": "3", "shape": "C1-O2-C3-O4 0°; O2-C3-O5-C6 177°; C3-O5-C6-C7 -108°; O5-C6-C7-F8 67°", "energy_above_the_lowest_kj_per_mol": 3.43}
{"conformer": "4", "shape": "C1-O2-C3-O4 0°; O2-C3-O5-C6 -176°; C3-O5-C6-C7 101°; O5-C6-C7-F8 -56°", "energy_above_the_lowest_kj_per_mol": 6.67}
{"conformer": "5", "shape": "C1-O2-C3-O4 0°; O2-C3-O5-C6 180°; C3-O5-C6-C7 -179°; O5-C6-C7-F8 -60°", "energy_above_the_lowest_kj_per_mol": 7.12}